Effects of one substituent (calculated, gas phase, 298.15 K, ±0.5 kcal/mol):

Bond dissociation enthalpy:

| substituent | molecule | product | bond dissociation enthalpy (kcal/mol) |
| --- | --- | --- | --- |
| cyclopropyl | O=Cc1ccnc(C2CC2)n1 | O=Cc1[c]cnc(C2CC2)n1 + [H] | 116.7 |
| methoxycarbonyl | COC(=O)c1nccc(C=O)n1 | COC(=O)c1nc[c]c(C=O)n1 + [H] | 116.6 |
| acetamido | CC(=O)Nc1nccc(C=O)n1 | CC(=O)Nc1nc[c]c(C=O)n1 + [H] | 117.8 |
| benzyl | O=Cc1ccnc(Cc2ccccc2)n1 | O=Cc1[c]cnc(Cc2ccccc2)n1 + [H] | 116.5 |
| 4-methoxyphenyl | COc1ccc(-c2nccc(C=O)n2)cc1 | COc1ccc(-c2nc[c]c(C=O)n2)cc1 + [H] | 116.7 |

| substituent | molecule | product | bond dissociation enthalpy (kcal/mol) |
| --- | --- | --- | --- |
| phosphonooxy | O=P(O)(O)OCCC1CC1 | O=P(O)(O)OC[CH]C1CC1 + [H] | 97.9 |
| bromo | BrCCC1CC1 | BrC[CH]C1CC1 + [H] | 93.5 |
| 2-oxopropyl | CC(=O)CCCC1CC1 | CC(=O)CC[CH]C1CC1 + [H] | 96.9 |
| 4-fluorophenyl | Fc1ccc(CCC2CC2)cc1 | Fc1ccc(C[CH]C2CC2)cc1 + [H] | 97.5 |
| carboxymethyl | O=C(O)CCCC1CC1 | O=C(O)CC[CH]C1CC1 + [H] | 97.3 |

Hydrogenation of the C=C bond with [H][H]:

| substituent | molecule | product | reaction enthalpy (kcal/mol) |
| --- | --- | --- | --- |
| 4-methoxyphenyl | COc1ccc(C2C=C(c3ccco3)C2)cc1 | COc1ccc(C2CC(c3ccco3)C2)cc1 | -28.6 |
| propargyl | C#CCC1C=C(c2ccco2)C1 | C#CCC1CC(c2ccco2)C1 | -28.6 |
| methylsulfonyl | CS(=O)(=O)C1C=C(c2ccco2)C1 | CS(=O)(=O)C1CC(c2ccco2)C1 | -29.4 |
| mercapto | SC1C=C(c2ccco2)C1 | SC1CC(c2ccco2)C1 | -28.8 |
| 4-chlorophenyl | Clc1ccc(C2C=C(c3ccco3)C2)cc1 | Clc1ccc(C2CC(c3ccco3)C2)cc1 | -28.6 |